Distorted molecules, computed positions (Å) and forces (eV/Å, ±0.009). Atoms in the order of the SMILES, hydrogens last

# CO[C@](O)(CC(N)=O)C(N)=O

Energy above the relaxed shape: 0.44 eV

atom	x (Å)	y (Å)	z (Å)	Fx (eV/Å)	Fy (eV/Å)	Fz (eV/Å)
C1	0.32	0.65	2.27	1.31	-2.19	-2.04
O2	-0.34	0.37	0.99	-1.16	0.55	2.44
C3	0.39	0.64	-0.12	2.64	-1.39	-0.48
O4	0.90	1.91	-0.21	-0.97	0.95	-0.08
C5	-0.51	0.37	-1.30	-2.42	1.03	1.33
C6	-1.54	-0.73	-1.07	1.69	0.87	-0.28
N7	-2.81	-0.36	-0.95	0.34	0.26	-0.44
O8	-1.19	-1.89	-1.06	0.04	-1.28	0.08
C9	1.69	-0.29	-0.11	0.96	0.92	-0.27
N10	1.52	-1.59	-0.30	-0.51	-1.60	-0.27
O11	2.80	0.24	0.07	-1.06	-0.34	0.02
H12	1.19	-0.07	2.31	-0.71	0.68	0.31
H13	-0.35	0.42	3.07	-0.60	0.10	0.24
H14	0.72	1.63	2.28	0.02	1.00	0.18
H15	1.85	1.86	-0.05	0.51	-0.32	0.12
H16	0.02	0.18	-2.17	1.24	-0.52	-1.72
H17	-1.04	1.31	-1.45	0.04	-0.01	-0.09
H18	-3.04	0.57	-0.76	-0.25	1.04	0.19
H19	-3.42	-1.07	-0.69	-1.23	-1.10	0.43
H20	2.31	-2.24	-0.31	-0.56	0.89	0.06
H21	0.59	-1.96	-0.56	0.67	0.45	0.27

# CC(=O)O[C@H]1C(=O)NC(=O)[C@@H]1C(=O)O

Energy above the relaxed shape: 4.91 eV

atom	x (Å)	y (Å)	z (Å)	Fx (eV/Å)	Fy (eV/Å)	Fz (eV/Å)
C1	-3.10	1.25	0.99	-0.34	-10.68	-6.38
C2	-1.79	0.59	0.21	-5.85	2.46	-4.65
O3	-1.69	0.52	-1.06	0.35	0.24	4.28
O4	-1.06	0.09	1.09	4.77	-1.56	1.53
C5	0.17	-0.56	0.55	-2.41	-3.66	0.52
C6	-0.39	-1.88	-0.34	5.69	6.45	0.05
O7	-1.24	-2.58	-0.08	-5.39	-4.36	1.79
N8	0.43	-1.83	-1.39	4.49	2.27	-1.22
C9	1.57	-0.75	-1.39	-7.57	-1.59	2.38
O10	2.27	-0.52	-2.25	3.64	0.05	-3.33
C11	1.13	0.17	-0.29	-2.71	1.11	0.40
C12	2.27	0.61	0.42	3.60	-7.31	7.54
O13	2.93	-0.08	1.37	-3.38	2.88	-4.20
O14	2.72	1.63	-0.04	6.17	6.40	-0.48
H15	-2.82	1.96	1.46	3.83	9.49	6.14
H16	-3.74	1.53	0.20	-1.24	-0.01	-0.53
H17	-3.41	0.48	1.72	-0.35	0.37	-0.88
H18	0.68	-1.02	1.39	-0.19	0.25	0.39
H19	0.66	-2.48	-2.08	-0.50	-1.55	-0.91
H20	0.61	1.10	-0.62	0.53	-0.94	-0.79
H21	3.67	1.76	0.47	-3.13	-0.30	-1.64

# NC(=O)/C=C\CB(O)O

Energy above the relaxed shape: 1.50 eV

atom	x (Å)	y (Å)	z (Å)	Fx (eV/Å)	Fy (eV/Å)	Fz (eV/Å)
N1	-1.04	-2.69	0.85	0.58	-6.22	-4.72
C2	-0.59	-1.62	0.33	5.15	3.56	-4.70
O3	0.15	-1.62	-0.78	-2.92	-0.36	3.21
C4	-0.64	-0.42	1.16	-0.63	-1.03	1.22
C5	-0.56	0.86	0.84	-0.10	-2.13	-2.33
C6	-0.43	1.32	-0.53	2.49	-2.78	-2.44
B7	1.19	1.40	-0.97	-2.66	0.37	1.12
O8	1.95	0.36	-1.21	1.52	-0.25	-0.51
O9	1.74	2.61	-0.98	-0.32	2.08	0.08
H10	-1.07	-3.61	0.22	0.29	2.95	1.92
H11	-1.55	-2.70	1.62	-2.60	0.07	3.91
H12	-0.81	-0.61	2.20	0.02	-0.23	0.42
H13	-0.62	1.50	1.62	-0.10	2.25	2.06
H14	-0.87	2.20	-0.73	-1.25	3.06	-0.31
H15	-0.85	0.59	-1.29	0.39	0.57	1.20
H16	1.42	-0.41	-1.09	-0.92	-1.93	0.11
H17	2.64	2.57	-1.23	1.06	0.01	-0.25

# CCCC(=O)/N=C/c1ccc(C(F)(F)F)cc1

Energy above the relaxed shape: 11.08 eV

atom	x (Å)	y (Å)	z (Å)	Fx (eV/Å)	Fy (eV/Å)	Fz (eV/Å)
C1	0.45	4.90	0.51	-4.69	2.12	8.50
C2	0.95	4.66	-0.75	-6.63	-1.11	-6.22
C3	0.41	3.18	-1.24	-2.96	1.15	-1.38
C4	1.15	2.16	-0.45	-2.54	-1.72	-3.43
O5	2.17	2.41	0.09	1.26	-0.59	1.41
N6	0.50	0.78	-0.77	2.11	0.49	4.37
C7	0.54	0.08	0.37	-5.31	-3.73	-8.79
C8	-0.18	-1.35	0.47	4.97	3.79	-2.38
C9	-0.20	-1.84	-0.82	-3.14	-4.48	-1.09
C10	-0.55	-3.21	-1.06	1.01	-0.06	9.01
C11	-0.66	-4.01	0.28	-0.31	1.64	-1.83
C12	-1.19	-5.54	0.38	6.76	13.54	-21.73
F13	-2.20	-5.59	-0.55	-0.81	-0.32	-0.70
F14	-1.55	-5.90	1.31	-7.96	-8.63	22.38
F15	-0.22	-6.19	-0.14	2.95	-3.16	-1.22
C16	-0.34	-3.36	1.48	-0.92	-3.43	-4.39
C17	0.08	-2.14	1.58	-0.01	6.21	0.36
H18	0.47	5.96	0.92	0.39	-1.25	-0.93
H19	0.77	4.29	1.41	0.15	0.22	-1.25
H20	-1.04	4.77	0.83	3.83	0.08	-1.63
H21	1.92	4.80	-0.99	3.40	0.21	-0.25
H22	0.32	5.45	-1.45	1.72	-1.82	1.16
H23	0.46	2.98	-2.41	0.35	0.33	2.52
H24	-1.00	2.96	-1.11	4.35	0.96	-0.01
H25	0.76	0.36	1.23	2.83	3.38	7.45
H26	-0.40	-1.34	-1.72	0.54	1.91	-0.69
H27	-1.01	-3.75	-1.75	-1.09	-1.35	-3.95
H28	-0.37	-3.94	2.25	-0.17	-3.42	4.96
H29	0.35	-1.57	2.48	-0.09	-0.96	-0.26

# N/C=C\C=C/c1ccc(C(F)(F)F)cc1

Energy above the relaxed shape: 0.46 eV

atom	x (Å)	y (Å)	z (Å)	Fx (eV/Å)	Fy (eV/Å)	Fz (eV/Å)
N1	3.66	-1.89	-2.68	-1.77	0.79	-0.39
C2	3.10	-1.86	-1.41	-0.36	0.08	0.15
C3	1.89	-1.38	-1.06	-0.79	0.33	-0.58
C4	0.91	-0.86	-2.05	1.42	-0.69	0.71
C5	-0.23	-0.21	-1.80	-1.08	0.59	-0.55
C6	-0.72	0.25	-0.48	-0.06	-0.65	-1.98
C7	0.09	0.68	0.52	0.98	0.49	1.33
C8	-0.42	1.13	1.71	-0.33	0.41	1.82
C9	-1.81	1.13	1.95	0.43	0.27	-0.89
C10	-2.34	1.68	3.25	0.63	0.33	-0.59
F11	-1.56	1.34	4.30	-0.19	0.43	-0.32
F12	-3.54	1.19	3.48	-0.80	0.09	0.38
F13	-2.43	3.05	3.21	0.10	-1.18	0.29
C14	-2.68	0.75	0.91	4.79	-0.18	-0.08
C15	-2.07	0.30	-0.29	-2.94	0.53	1.26
H16	4.62	-2.02	-2.74	1.21	-0.13	0.00
H17	3.30	-1.19	-3.34	0.31	-0.55	0.45
H18	3.71	-2.32	-0.65	0.22	-0.11	0.18
H19	1.57	-1.46	-0.01	0.33	-0.02	-0.61
H20	1.13	-1.09	-3.09	-0.10	-0.02	-0.04
H21	-0.92	0.02	-2.66	0.73	-0.25	0.89
H22	1.15	0.69	0.40	0.68	0.03	-0.20
H23	0.23	1.47	2.54	-0.45	-0.33	-0.96
H24	-3.67	0.75	1.10	-3.17	-0.05	0.10
H25	-2.77	0.02	-1.06	0.20	-0.20	-0.38

# COC(=O)[C@H]1CC[C@@H]1c1ccc(C)cc1

Energy above the relaxed shape: 2.21 eV

atom	x (Å)	y (Å)	z (Å)	Fx (eV/Å)	Fy (eV/Å)	Fz (eV/Å)
C1	-3.95	-2.19	0.77	-0.91	0.06	2.59
O2	-2.80	-1.49	1.27	-0.96	-0.07	0.10
C3	-1.66	-2.00	0.81	2.12	3.86	2.70
O4	-1.60	-2.92	0.11	0.50	-2.86	-2.23
C5	-0.40	-1.17	1.41	-1.59	-4.42	-1.86
C6	0.53	-2.05	2.35	-2.53	-1.95	-1.79
C7	1.59	-1.34	1.71	5.99	-1.48	-3.23
C8	0.83	-1.02	0.45	-2.73	-1.27	-0.81
C9	0.83	0.22	-0.36	1.83	0.33	-0.67
C10	1.04	0.22	-1.78	-1.03	5.10	3.80
C11	1.05	1.47	-2.43	0.37	-4.69	-1.75
C12	1.05	2.62	-1.74	0.13	3.57	-4.73
C13	1.08	3.94	-2.55	2.05	-1.99	-0.06
C14	1.00	2.65	-0.44	-0.62	-1.34	4.70
C15	0.87	1.43	0.28	-0.26	1.95	1.81
H16	-4.01	-2.13	-0.26	-0.11	0.10	-1.68
H17	-4.82	-1.73	1.27	0.49	0.09	-0.49
H18	-3.98	-3.24	1.10	0.47	0.13	-0.22
H19	-0.76	-0.30	1.83	-0.46	1.88	1.00
H20	0.34	-1.94	3.36	-0.07	-0.08	1.88
H21	0.55	-3.15	2.00	-0.38	1.68	0.68
H22	2.62	-1.85	1.49	-1.64	0.45	0.59
H23	1.88	-0.45	2.09	0.57	2.85	1.93
H24	0.76	-1.89	-0.23	0.30	0.30	0.47
H25	1.01	-0.67	-2.20	0.12	-3.98	-2.60
H26	1.13	1.39	-3.53	-0.07	0.66	0.68
H27	1.74	4.63	-2.09	0.25	0.74	0.54
H28	0.15	4.35	-2.72	-2.07	0.89	0.02
H29	1.52	3.77	-3.55	-0.06	-0.25	0.17
H30	0.99	3.59	0.09	0.07	0.26	0.28
H31	0.77	1.54	1.42	0.22	-0.50	-1.84